Calculated positions (Å), relaxed positions (Å), forces (kcal/mol/Å, ±0.2) and work on the way back, half of force times distance (kcal/mol), distorted molecules. Atoms in the order of the SMILES, hydrogens last

## NC[C@H]1C(=O)NC(=O)[C@@H]1CC(=O)O

atom x y z x0 y0 z0 Fx Fy Fz work
N1 2.078 0.030 -1.847 2.134 0.012 -1.861 50.0 -79.2 8.9 2.1
C2 2.119 -0.074 -0.346 2.091 -0.083 -0.404 -29.5 -16.4 -60.1 2.2
C3 0.722 0.438 0.041 0.741 0.398 0.105 41.4 -121.4 91.7 5.8
C4 0.383 1.721 -0.301 0.455 1.815 -0.368 -1.9 182.5 -52.2 10.3
O5 1.100 2.715 -0.369 1.229 2.740 -0.401 15.8 -22.7 10.4 0.6
N6 -0.935 1.905 -0.658 -0.862 1.861 -0.777 5.4 -135.1 19.6 2.0
C7 -1.555 0.639 -0.777 -1.509 0.638 -0.740 -53.1 16.3 39.3 -0.5
O8 -2.781 0.542 -0.989 -2.673 0.455 -0.985 78.0 -14.9 2.5 4.9
C9 -0.397 -0.430 -0.356 -0.466 -0.406 -0.385 -73.0 -12.5 -76.0 3.5
C10 -0.874 -1.517 0.593 -1.020 -1.466 0.547 -239.0 198.8 -124.9 25.4
C11 -1.405 -0.714 1.741 -1.558 -0.887 1.827 126.0 -888.8 -267.3 55.7
O12 -1.627 0.148 2.129 -1.558 0.282 2.118 -165.6 856.9 312.3 50.0
O13 -1.988 -1.889 2.568 -2.053 -1.841 2.634 29.0 -31.5 -45.5 -3.2
H14 2.199 0.975 -2.102 2.300 0.972 -2.132 15.3 23.9 -13.4 0.9
H15 2.877 -0.630 -2.224 2.902 -0.531 -2.230 -47.5 53.8 14.1 2.0
H16 2.910 0.470 0.086 2.876 0.492 0.093 17.6 21.3 15.2 0.0
H17 2.318 -1.152 -0.155 2.219 -1.129 -0.121 -16.8 17.0 8.5 1.2
H18 0.655 0.347 1.154 0.752 0.444 1.196 9.6 16.9 -8.2 1.1
H19 -1.368 2.634 -1.095 -1.318 2.713 -1.059 -16.0 61.8 -22.7 1.6
H20 -0.303 -0.830 -1.364 -0.189 -0.874 -1.334 19.8 -8.0 -2.8 1.3
H21 -1.933 -2.123 0.111 -1.837 -2.003 0.065 75.7 45.8 34.2 5.6
H22 -0.286 -2.143 0.845 -0.261 -2.209 0.798 176.5 -182.9 73.9 6.5
H23 -2.269 -1.484 3.351 -2.391 -1.390 3.418 -17.7 18.2 42.4 3.4

Sum of the work: 182.2 kcal/mol. Energy above the relaxed shape: 177.7 kcal/mol

## N[C@H](C(=O)NCOC(F)(F)F)[C@@H]1CO1

atom x y z x0 y0 z0 Fx Fy Fz work
N1 1.430 0.170 -1.716 1.449 0.208 -1.744 54.4 25.9 -27.4 1.4
C2 0.037 0.393 -1.804 0.007 0.397 -1.798 -50.9 -7.2 2.2 0.8
C3 -0.618 0.481 -0.425 -0.624 0.466 -0.412 67.8 -32.4 -2.4 0.0
O4 -1.716 0.856 -0.245 -1.754 0.878 -0.250 -72.4 29.6 2.9 1.7
N5 0.154 -0.050 0.582 0.160 -0.033 0.586 -1.1 7.3 -17.1 0.0
C6 -0.250 0.044 1.907 -0.249 0.017 1.934 -0.1 -36.5 25.6 0.8
O7 0.295 1.210 2.498 0.286 1.231 2.519 9.4 13.7 26.9 0.4
C8 0.049 1.354 3.836 0.019 1.390 3.819 -33.6 11.4 -39.9 1.0
F9 0.535 2.492 4.209 0.536 2.536 4.218 19.6 25.6 7.8 0.6
F10 -1.273 1.402 4.077 -1.292 1.405 4.078 -4.5 -5.7 -1.5 0.0
F11 0.529 0.410 4.590 0.542 0.410 4.571 16.5 -26.7 10.9 0.0
C12 -0.679 -0.785 -2.520 -0.648 -0.765 -2.517 50.1 13.1 18.4 0.9
C13 -0.122 -2.144 -2.452 -0.107 -2.118 -2.449 11.8 39.6 -5.2 0.6
O14 0.066 -1.272 -3.612 0.077 -1.301 -3.619 -2.6 -15.1 -2.1 0.2
H15 1.926 1.087 -1.638 1.914 1.098 -1.631 -14.9 -23.8 5.7 0.0
H16 1.769 -0.153 -2.641 1.753 -0.177 -2.632 -9.8 -2.5 16.7 0.2
H17 -0.308 1.297 -2.322 -0.298 1.315 -2.309 7.3 -0.1 -2.0 0.0
H18 1.105 -0.241 0.346 1.102 -0.280 0.329 8.7 -3.7 -1.1 0.1
H19 -1.325 0.060 1.979 -1.334 0.054 1.975 -8.1 4.0 -4.2 0.0
H20 0.112 -0.841 2.466 0.144 -0.832 2.488 -1.6 10.0 -4.9 0.0
H21 -1.701 -0.602 -2.678 -1.710 -0.637 -2.686 -28.3 -0.4 -5.0 0.2
H22 0.783 -2.329 -1.894 0.796 -2.301 -1.883 -0.4 0.5 1.6 0.0
H23 -0.779 -2.938 -2.620 -0.772 -2.960 -2.587 -17.3 -26.6 -6.0 0.1

Sum of the work: 9.1 kcal/mol. Energy above the relaxed shape: 9.0 kcal/mol

## C=C[C@H](O)CS(C)(=O)=O

atom x y z x0 y0 z0 Fx Fy Fz work
C1 -1.743 1.690 -2.226 -1.751 1.696 -2.235 1.5 19.9 -40.9 0.2
C2 -1.732 1.016 -1.112 -1.764 1.029 -1.085 -45.3 -29.4 39.8 1.1
C3 -0.599 0.957 -0.152 -0.608 0.981 -0.133 -37.4 48.4 18.4 0.9
O4 0.410 1.812 -0.620 0.428 1.804 -0.610 41.6 -12.1 33.7 0.6
C5 -0.202 -0.442 -0.014 -0.132 -0.474 0.003 77.7 -48.1 -15.7 3.4
S6 0.939 -0.605 1.424 0.930 -0.627 1.419 -31.0 -41.8 -27.2 0.7
C7 1.717 -2.239 1.204 1.708 -2.196 1.215 -18.7 27.9 25.7 0.8
O8 0.095 -0.664 2.568 0.112 -0.677 2.594 -4.2 0.3 18.7 0.2
O9 1.943 0.395 1.322 1.949 0.388 1.312 22.3 20.2 -2.3 0.0
H10 -2.629 1.710 -2.869 -2.617 1.697 -2.881 10.2 0.4 6.1 0.0
H11 -0.846 2.225 -2.538 -0.879 2.255 -2.540 -8.6 -1.5 0.1 0.1
H12 -2.665 0.473 -0.763 -2.643 0.477 -0.774 27.5 14.0 -11.3 0.4
H13 -1.002 1.330 0.847 -0.953 1.322 0.851 10.2 -8.2 -20.9 0.2
H14 1.168 1.694 0.033 1.164 1.722 0.008 -28.0 8.4 -29.5 0.5
H15 0.444 -0.720 -0.940 0.427 -0.752 -0.891 -28.3 5.4 31.8 0.9
H16 -0.997 -1.160 0.165 -0.963 -1.159 0.163 -2.3 3.0 -2.0 0.0
H17 0.915 -2.979 1.175 0.944 -2.969 1.175 6.6 1.6 -2.2 0.1
H18 2.336 -2.344 2.102 2.333 -2.333 2.095 -3.5 -2.9 -5.9 0.0
H19 2.314 -2.166 0.328 2.314 -2.182 0.314 9.7 -5.7 -16.4 0.2

Sum of the work: 10.4 kcal/mol. Energy above the relaxed shape: 10.5 kcal/mol